Enthalpies of isomers (computed, gas phase, 298.15 K)

C9H12O2Si (±0.01 eV):

isomer: enthalpy above the lowest of these (eV)
O=C1[C@@H]([SiH3])CC[C@H]1c1ccco1: 0.000
O=C1[C@H]([SiH3])CC[C@H]1c1ccco1: 0.018

C15H27BN2O4 (±0.014 eV):

O=C(O[C@H]1CCCCN1B(O)O)[C@@H]1C[C@@H]2NCCCCC[C@H]12: 0.000
O=C(O[C@H]1CCCCN1B(O)O)[C@H]1C[C@@H]2NCCCCC[C@@H]21: 0.041
O=C(O[C@H]1CCCCN1B(O)O)[C@@H]1C[C@H]2NCCCCC[C@@H]21: 0.075

C11H7NO3 (±0.03 eV):

N#Cc1ccc([C@H]2CC(=O)OC2=O)cc1: 0.000
CC(=O)Oc1cc2ccc(C#N)cc2o1: 0.648
O=Cc1ccc2cccc([N+](=O)[O-])c2c1: 3.048

C16H21N3OS (±0.013 eV):

Sc1c[nH]c(C#CO[C@]23CCC[C@@H]2[C@H]2CCN[C@H]2CN3)c1: 0.000
Sc1c[nH]c(C#CO[C@]23CCC[C@H]2[C@@H]2CCN[C@@H]2CN3)c1: 0.007
Sc1c[nH]c(C#CO[C@]23CCC[C@H]2[C@H]2CCN[C@@H]2CN3)c1: 0.097
Sc1c[nH]c(C#CO[C@]23CCC[C@@H]2[C@H]2CCN[C@@H]2CN3)c1: 0.101

C17H18F2N2O2 (±0.014 eV):

CCc1cc2c(c3c(C)cccc13)[C@H]([N+](=O)[O-])[C@@H](C(F)F)CN2: 0.000
CCc1cc2c(c3c(C)cccc13)[C@H]([N+](=O)[O-])[C@H](C(F)F)CN2: 0.071

C11H18FNO4 (±0.012 eV):

C=C[C@]1(C(=O)OCNC)C[C@H](O)C[C@H](O)[C@@H]1F: 0.000
C=C[C@]1(C(=O)OCNC)C[C@H](O)C[C@H](O)[C@H]1F: 0.103
C=C[C@]1(C(=O)OCNC)C[C@H](O)C[C@@H](O)[C@@H]1F: 0.177
C=C[C@]1(C(=O)OCNC)C[C@H](O)C[C@@H](O)[C@H]1F: 0.205

C14H15FO (±0.011 eV):

COc1ccc([C@@H]2C=C[C@@H](CF)C=C2)cc1: 0.000
COc1ccc([C@@H]2C=C[C@H](CF)C=C2)cc1: 0.000

C15H17BrF2N4S (±0.014 eV):

CN(C)c1ncnc2c(S[C@H]3CCN[C@@H]3C(F)(F)Br)cccc12: 0.000
CN(C)c1ncnc2c(S[C@H]3CCN[C@H]3C(F)(F)Br)cccc12: 0.158